Electron affinities of radicals, calculated (isolated molecules, 298.15 K, from a machine-learned potential, ±0.5 kcal/mol)

radical	anion	electron affinity (kcal/mol)
CN([CH]C#N)C(=O)CBr	CN([CH-]C#N)C(=O)CBr	47.3
CN([CH]C#N)C(=O)CC#N	CN([CH-]C#N)C(=O)CC#N	52.5
CN(CC#N)C(=O)[CH]Br	CN(CC#N)C(=O)[CH-]Br	54.3
CN(CBr)C(=O)[CH]c1ccc(C#N)cc1	CN(CBr)C(=O)[CH-]c1ccc(C#N)cc1	66.6
CN(CC#N)C(=O)[CH]C#N	CN(CC#N)C(=O)[CH-]C#N	71.2